Bonds broken and formed (calculated, gas phase, 298.15 K, bond dissociation enthalpies in kcal/mol, from a machine-learned potential, ±0.4 kcal/mol):

CC(C)(C)CC(=N)C1CO1 + C → CC(C)(C)C + CC(=N)C1CO1; broken C-C in CC(C)(C)CC(=N)C1CO1 76.9, C-H in C 104.7; formed C-C in CC(C)(C)C 87.6, C-H in CC(=N)C1CO1 92.8; ΔH 181.6 - 180.4 = 1.2 kcal/mol

CC(C)CC=N + F → CC(C)CF + C=N; broken C-C in CC(C)CC=N 89.1, F-H in F 136.3; formed C-F in CC(C)CF 113.2, C-H in C=N 95.9; ΔH 225.4 - 209.1 = 16.3 kcal/mol

CCC(C)=N + N → CN + CCC=N; broken C-C in CCC(C)=N 88.8, N-H in N 107.2; formed C-N in CN 84.2, C-H in CCC=N 94.9; ΔH 196.0 - 179.1 = 16.9 kcal/mol